Electron affinities of radicals, computed (isolated molecules, 298.15 K, from a machine-learned potential, ±2 kJ/mol)

| radical | anion | electron affinity (kJ/mol) |
| --- | --- | --- |
| CSC1CC([N]C(C)=O)CO1 | CSC1CC([N-]C(C)=O)CO1 | 288.2 |
| [CH2]C(=O)NC1COC(SC)C1 | [CH2-]C(=O)NC1COC(SC)C1 | 169.2 |
| CSC1CC([O])CO1 | CSC1CC([O-])CO1 | 220.8 |